Computed conformers of O=C(N[C@H]1COC[C@H]2NCC[C@@H]21)C1CCCCC1 (gas phase, atoms numbered as in the SMILES, hydrogens last, ±0.1 kcal/mol):

{"conformer": "1", "shape": "O1-C2-N3-C4 4°; C2-N3-C4-C5 -68°; O1-C2-C13-C14 -66°; N3 on C4 equatorial; N9 on C8 equatorial; C11 on C12 equatorial; C2 on C13 equatorial", "delta_e_kcal_per_mol": 0.00}
{"conformer": "2", "shape": "O1-C2-N3-C4 -175°; C2-N3-C4-C5 89°; O1-C2-C13-C14 28°; N3 on C4 equatorial; N9 on C8 equatorial; C11 on C12 equatorial; C2 on C13 equatorial", "delta_e_kcal_per_mol": 0.30}
{"conformer": "3", "shape": "O1-C2-N3-C4 3°; C2-N3-C4-C5 76°; O1-C2-C13-C14 -59°", "delta_e_kcal_per_mol": 2.17}
{"conformer": "4", "shape": "O1-C2-N3-C4 -6°; C2-N3-C4-C5 151°; O1-C2-C13-C14 -53°", "delta_e_kcal_per_mol": 2.37}
{"conformer": "5", "shape": "O1-C2-N3-C4 2°; C2-N3-C4-C5 106°; O1-C2-C13-C14 62°", "delta_e_kcal_per_mol": 2.56}